Relaxed molecules, calculated positions (Å). Atoms in the order of the SMILES, hydrogens last

O=C(CCCO)Cc1ccco1:

Bonds of each atom but hydrogen, with their lengths:
O1: C2 1.21
C2: O1 1.21, C3 1.51, C7 1.53
C3: C2 1.51, C4 1.53, H13 1.10, H14 1.09
C4: C3 1.53, C5 1.52, H15 1.10, H16 1.09
C5: C4 1.52, O6 1.42, H17 1.09, H18 1.09
O6: C5 1.42, H19 0.96
C7: C2 1.53, C8 1.48, H20 1.10, H21 1.09
C8: C7 1.48, C9 1.35, O12 1.36
C9: C8 1.35, C10 1.44, H22 1.08
C10: C9 1.44, C11 1.36, H23 1.07
C11: C10 1.36, O12 1.36, H24 1.07
O12: C8 1.36, C11 1.36

Angles: O1–C2–C3 122°, O1–C2–C7 121°, C3–C2–C7 118°, C2–C3–C4 112°, C3–C4–C5 113°, C4–C5–O6 113°, C2–C7–C8 111°, C7–C8–C9 133°, C7–C8–O12 117°, C9–C8–O12 110°, C8–C9–C10 106°, C9–C10–C11 106°, C10–C11–O12 110°, C8–O12–C11 107°

atom x y z
O1 2.34 -1.09 0.36
C2 1.27 -1.11 -0.21
C3 0.04 -1.69 0.44
C4 -0.65 -0.69 1.37
C5 0.31 0.01 2.32
O6 1.13 -0.90 3.03
C7 1.12 -0.50 -1.60
C8 0.07 0.55 -1.61
C9 0.08 1.87 -1.31
C10 -1.28 2.32 -1.41
C11 -2.01 1.23 -1.76
O12 -1.20 0.14 -1.89
H13 -0.67 -2.04 -0.32
H14 0.37 -2.55 1.03
H15 -1.18 0.08 0.79
H16 -1.40 -1.23 1.94
H17 -0.26 0.56 3.07
H18 0.92 0.73 1.78
H19 1.81 -1.18 2.42
H20 2.09 -0.07 -1.88
H21 0.86 -1.28 -2.31
H22 0.94 2.46 -1.04
H23 -1.66 3.31 -1.24
H24 -3.05 1.07 -1.96

CSc1nccc(C)n1:

Bonds of each atom but hydrogen, with their lengths:
C1: S2 1.80, H10 1.08, H11 1.09, H12 1.09
S2: C1 1.80, C3 1.75
C3: S2 1.75, N4 1.33, N9 1.34
N4: C3 1.33, C5 1.34
C5: N4 1.34, C6 1.38, H13 1.08
C6: C5 1.38, C7 1.40, H14 1.08
C7: C6 1.40, C8 1.49, N9 1.33
C8: C7 1.49, H15 1.09, H16 1.08, H17 1.09
N9: C3 1.34, C7 1.33

Angles: C1–S2–C3 101°, S2–C3–N4 120°, S2–C3–N9 113°, N4–C3–N9 127°, C3–N4–C5 115°, N4–C5–C6 123°, C5–C6–C7 117°, C6–C7–C8 122°, C6–C7–N9 121°, C8–C7–N9 118°, C3–N9–C7 117°

atom x y z
C1 2.86 -1.22 1.55
S2 2.38 0.38 0.89
C3 0.77 0.03 0.31
N4 0.27 -1.19 0.46
C5 -0.97 -1.36 -0.01
C6 -1.69 -0.35 -0.61
C7 -1.07 0.90 -0.71
C8 -1.76 2.07 -1.33
N9 0.16 1.09 -0.24
H10 2.19 -1.53 2.34
H11 2.86 -1.97 0.76
H12 3.87 -1.09 1.94
H13 -1.39 -2.35 0.10
H14 -2.69 -0.51 -0.98
H15 -2.00 1.86 -2.37
H16 -2.69 2.29 -0.82
H17 -1.11 2.95 -1.29

O=[N+]([O-])c1cccc(-c2ccc(Cl)cc2)c1:

Bonds of each atom but hydrogen, with their lengths:
O1: N2 1.22
N2: O1 1.22, O3 1.22, C4 1.47
O3: N2 1.22
C4: N2 1.47, C5 1.39, C16 1.38
C5: C4 1.39, C6 1.39, H17 1.07
C6: C5 1.39, C7 1.39, H18 1.08
C7: C6 1.39, C8 1.40, H19 1.08
C8: C7 1.40, C9 1.48, C16 1.39
C9: C8 1.48, C10 1.40, C15 1.39
C10: C9 1.40, C11 1.39, H20 1.08
C11: C10 1.39, C12 1.39, H21 1.08
C12: C11 1.39, Cl13 1.73, C14 1.39
Cl13: C12 1.73
C14: C12 1.39, C15 1.39, H22 1.08
C15: C9 1.39, C14 1.39, H23 1.08
C16: C4 1.38, C8 1.39, H24 1.08

Angles: O1–N2–O3 125°, O1–N2–C4 118°, O3–N2–C4 118°, N2–C4–C5 118°, N2–C4–C16 118°, C5–C4–C16 123°, C4–C5–C6 117°, C5–C6–C7 121°, C6–C7–C8 121°, C7–C8–C9 121°, C7–C8–C16 119°, C9–C8–C16 121°, C8–C9–C10 120°, C8–C9–C15 121°, C10–C9–C15 119°, C9–C10–C11 121°, C10–C11–C12 119°, C11–C12–Cl13 120°, C11–C12–C14 121°, Cl13–C12–C14 119°, C12–C14–C15 119°, C9–C15–C14 121°, C4–C16–C8 119°

atom x y z
O1 3.20 -3.38 -1.73
N2 2.91 -2.42 -1.03
O3 3.68 -1.86 -0.27
C4 1.53 -1.91 -1.10
C5 0.65 -2.51 -1.99
C6 -0.65 -2.01 -2.04
C7 -1.03 -0.95 -1.23
C8 -0.12 -0.35 -0.35
C9 -0.53 0.79 0.50
C10 -0.05 0.90 1.81
C11 -0.42 1.97 2.62
C12 -1.28 2.94 2.11
Cl13 -1.74 4.28 3.10
C14 -1.77 2.85 0.81
C15 -1.39 1.77 0.02
C16 1.18 -0.85 -0.29
H17 0.97 -3.33 -2.60
H18 -1.37 -2.46 -2.71
H19 -2.05 -0.59 -1.27
H20 0.60 0.14 2.22
H21 -0.06 2.05 3.63
H22 -2.42 3.62 0.43
H23 -1.75 1.72 -1.00
H24 1.92 -0.41 0.36